Geometry, calculated (isolated molecules, Å, at the energy minimum)

C[C@H](C1CCCCC1)[C@H](S)[C@H]1OCC[C@H]1S(C)(=O)=O, C14H26O3S2:

Rotational constants (GHz): 0.487, 0.214, 0.179

45
C14H26O3S2
C -0.789 1.695 -2.260
C -2.325 3.520 -1.478
H 2.163 -3.975 0.948
H 0.181 0.339 1.425
H 1.585 -2.921 3.694
H 3.130 -2.949 2.811
H -0.159 1.364 -3.087
H 0.761 -4.305 1.963
C -0.905 2.241 0.170
C 0.669 0.384 -0.676
H -1.277 -4.656 1.127
H -0.638 3.775 -2.784
H 2.184 -0.900 -1.592
C 1.054 0.177 0.799
O 1.876 -1.346 2.445
H 1.544 0.331 -2.659
H -1.991 2.949 -3.537
H -3.163 2.826 -1.365
H 2.057 2.331 0.605
C 0.665 -2.442 0.790
H -2.802 -3.736 1.084
H 2.681 0.775 -1.385
C 1.567 -1.226 1.072
C 1.411 -3.519 1.589
H -0.348 2.343 1.102
S 2.376 1.301 1.396
C 0.012 1.753 -0.954
H -1.743 -3.745 -0.351
H -1.682 1.490 0.343
H 0.590 -2.658 -0.276
O -1.673 -1.196 0.735
H -0.110 -0.361 -0.868
H -0.763 4.342 -0.258
C 1.836 0.132 -1.630
H -2.749 4.497 -1.718
H 0.809 2.498 -1.091
O -1.028 -2.397 2.812
H 2.476 -1.391 0.476
H -2.199 3.897 0.646
C -1.426 3.036 -2.608
C 2.064 -2.727 2.738
H -1.577 0.944 -2.139
C -1.772 -3.773 0.735
C -1.548 3.583 -0.171
S -1.025 -2.303 1.381

C[C@H](c1conn1)[C@@H]1CCCN1, C8H13N3O:

Rotational constants (GHz): 1.510, 0.724, 0.612

25
C8H13N3O
H 0.698 1.144 -1.617
H -1.235 2.189 -1.025
H 3.272 -0.098 0.726
C 1.240 0.561 0.355
H -3.108 0.710 -1.153
H -0.288 -2.025 1.167
C -1.506 -0.638 -1.786
C -2.197 0.256 -0.769
H 1.471 1.596 0.615
N 0.240 -0.144 3.721
C 0.020 -1.227 1.814
H 0.494 -1.135 -1.879
H -1.967 -1.618 -1.890
C 0.226 0.598 -0.791
N -0.165 -0.755 -1.213
O -0.269 -1.325 3.114
H -1.138 1.577 0.618
H 2.342 -1.181 -0.305
N 0.771 0.555 2.823
H 2.955 0.350 -0.953
C 0.672 -0.060 1.589
C 2.533 -0.134 -0.071
C -1.110 1.286 -0.430
H -1.501 -0.151 -2.770
H -2.451 -0.331 0.113